Computed geometry and vibrations (isolated molecules, Å, at the energy minimum)

F[C@H](CC(F)(F)F)[C@H]1CO1, C5H6F4O

16
F[C@H](CC(F)(F)F)[C@H]1CO1 C5H6F4O
F 0.931 1.698 -0.600
C 0.001 0.679 -0.466
C -0.508 0.756 0.965
C -1.745 -0.060 1.218
F -2.205 0.141 2.455
F -2.733 0.263 0.369
F -1.532 -1.375 1.082
C 0.642 -0.640 -0.796
C 1.980 -0.720 -1.374
O 1.754 -1.002 0.014
H -0.803 0.879 -1.176
H -0.757 1.791 1.188
H 0.271 0.423 1.648
H -0.059 -1.445 -0.985
H 2.523 0.193 -1.565
H 2.240 -1.582 -1.974

Vibrational wavenumbers, cm⁻¹: 27, 59, 123, 156, 215, 257, 336, 354, 375, 507, 544, 582, 648, 688, 768, 866, 874, 937, 973, 1008, 1085, 1099, 1122, 1157, 1175, 1182, 1213, 1281, 1290, 1304, 1358, 1401, 1426, 1457, 1486, 1535, 3078, 3089, 3130, 3150, 3153, 3234
Zero-point energy: 297.3 kJ/mol
Entropy at 298.15 K (vibrations below 60 cm^-1 counted as 60): 403.2 J/(mol K)
Rotational constants (GHz): 2.431, 0.818, 0.725

F[C@H](CC(F)(F)F)c1cccs1, C7H6F4S

18
F[C@H](CC(F)(F)F)c1cccs1 C7H6F4S
F 0.629 1.628 1.159
C 0.340 0.827 0.059
C -1.072 1.139 -0.403
C -1.245 2.540 -0.932
F -0.353 2.815 -1.894
F -2.463 2.686 -1.471
F -1.115 3.473 0.009
C 0.522 -0.607 0.419
C 1.411 -1.486 -0.134
C 1.321 -2.787 0.430
C 0.368 -2.861 1.405
S -0.425 -1.364 1.639
H 1.058 1.082 -0.721
H -1.776 0.996 0.415
H -1.339 0.458 -1.210
H 2.104 -1.206 -0.913
H 1.938 -3.621 0.134
H 0.099 -3.711 2.008

Vibrational wavenumbers, cm⁻¹: 24, 31, 81, 94, 164, 180, 275, 301, 370, 375, 499, 526, 542, 572, 588, 640, 669, 720, 727, 776, 849, 864, 877, 891, 921, 1020, 1063, 1099, 1104, 1163, 1175, 1239, 1249, 1286, 1322, 1334, 1370, 1402, 1437, 1466, 1482, 1585, 3078, 3085, 3140, 3211, 3230, 3256
Zero-point energy: 319.1 kJ/mol
Entropy at 298.15 K (vibrations below 60 cm^-1 counted as 60): 439.8 J/(mol K)
Rotational constants (GHz): 1.944, 0.395, 0.388

F[C@H](CC1CC1)[C@H]1CO1, C7H11FO

20
F[C@H](CC1CC1)[C@H]1CO1 C7H11FO
F -2.579 0.230 0.555
C -1.381 -0.393 0.224
C -0.312 0.097 1.181
C 1.005 -0.603 0.980
C 1.971 -0.084 -0.051
C 2.270 0.079 1.413
C -1.043 -0.112 -1.214
C -1.973 0.559 -2.117
O -0.850 1.257 -1.559
H -1.541 -1.468 0.338
H -0.675 -0.053 2.199
H -0.191 1.170 1.025
H 0.983 -1.678 1.113
H 1.671 0.795 -0.603
H 2.556 -0.799 -0.608
H 3.052 -0.528 1.842
H 2.178 1.069 1.836
H -0.303 -0.783 -1.635
H -1.904 0.369 -3.180
H -2.932 0.877 -1.738

Vibrational wavenumbers, cm⁻¹: 66, 74, 125, 162, 222, 256, 337, 359, 439, 532, 657, 755, 787, 822, 842, 870, 919, 941, 964, 994, 1025, 1055, 1082, 1087, 1102, 1130, 1142, 1172, 1176, 1188, 1206, 1228, 1264, 1292, 1312, 1375, 1396, 1433, 1453, 1476, 1495, 1521, 1533, 3043, 3048, 3098, 3126, 3142, 3143, 3146, 3151, 3229, 3230, 3242
Zero-point energy: 447.8 kJ/mol
Entropy at 298.15 K (vibrations below 60 cm^-1 counted as 60): 391.6 J/(mol K)
Rotational constants (GHz): 2.856, 1.101, 0.882

F[C@H](CC1CC1)[C@@H]1CO1, C7H11FO

20
F[C@H](CC1CC1)[C@@H]1CO1 C7H11FO
F 0.724 1.916 -0.584
C 0.771 0.533 -0.404
C -0.108 0.162 0.767
C -1.557 0.478 0.519
C -2.390 -0.509 -0.248
C -2.614 -0.314 1.228
C 2.205 0.150 -0.197
C 3.036 -0.259 -1.323
O 2.480 -1.230 -0.428
H 0.401 0.073 -1.323
H 0.011 -0.910 0.945
H 0.258 0.684 1.655
H -1.773 1.523 0.347
H -1.909 -1.424 -0.562
H -3.138 -0.131 -0.928
H -2.284 -1.100 1.891
H -3.513 0.196 1.539
H 2.681 0.568 0.684
H 4.110 -0.148 -1.261
H 2.608 -0.258 -2.317

Vibrational wavenumbers, cm⁻¹: 59, 64, 98, 128, 208, 302, 316, 347, 438, 497, 542, 782, 810, 833, 862, 873, 885, 934, 966, 984, 1039, 1053, 1078, 1086, 1129, 1144, 1156, 1167, 1180, 1196, 1205, 1228, 1273, 1282, 1288, 1342, 1392, 1434, 1472, 1476, 1482, 1520, 1537, 3030, 3062, 3082, 3119, 3139, 3141, 3147, 3177, 3217, 3228, 3242
Zero-point energy: 446.6 kJ/mol
Entropy at 298.15 K (vibrations below 60 cm^-1 counted as 60): 399.5 J/(mol K)
Rotational constants (GHz): 3.320, 0.849, 0.758

F[C@H](CC1CC1)c1ccncc1, C10H12FN

24
F[C@H](CC1CC1)c1ccncc1 C10H12FN
F -0.602 0.531 1.987
C -0.511 0.363 0.608
C 0.114 -0.993 0.336
C -0.735 -2.126 0.844
C -0.633 -3.468 0.183
C -1.862 -2.622 -0.017
C 0.290 1.487 0.018
C 1.204 2.212 0.772
C 1.949 3.203 0.143
N 1.846 3.509 -1.152
C 0.961 2.806 -1.865
C 0.168 1.799 -1.332
H -1.533 0.388 0.223
H 0.254 -1.093 -0.743
H 1.107 -1.006 0.792
H -0.912 -2.125 1.910
H 0.051 -3.560 -0.648
H -0.720 -4.349 0.799
H -1.994 -2.155 -0.983
H -2.776 -2.936 0.464
H 1.327 2.016 1.826
H 2.667 3.782 0.710
H 0.880 3.066 -2.912
H -0.537 1.274 -1.964

Vibrational wavenumbers, cm⁻¹: 26, 55, 82, 90, 178, 218, 264, 320, 381, 384, 400, 510, 560, 631, 676, 754, 781, 806, 819, 836, 872, 880, 890, 949, 981, 990, 1005, 1008, 1040, 1052, 1077, 1090, 1100, 1114, 1144, 1173, 1204, 1225, 1233, 1242, 1270, 1278, 1292, 1352, 1381, 1390, 1433, 1444, 1470, 1478, 1520, 1532, 1612, 1651, 3032, 3056, 3083, 3140, 3148, 3170, 3175, 3179, 3187, 3216, 3228, 3242
Zero-point energy: 526.3 kJ/mol
Entropy at 298.15 K (vibrations below 60 cm^-1 counted as 60): 434.0 J/(mol K)
Rotational constants (GHz): 2.276, 0.462, 0.418

F[C@H](CC1CCC1)c1ccncc1, C11H14FN

27
F[C@H](CC1CCC1)c1ccncc1 C11H14FN
F -1.127 0.079 1.844
C -0.844 -0.127 0.496
C 0.584 0.317 0.235
C 1.588 -0.513 1.003
C 1.787 -1.991 0.590
C 3.294 -1.816 0.880
C 3.094 -0.291 0.741
C -1.842 0.615 -0.344
C -2.579 1.679 0.156
C -3.454 2.344 -0.697
N -3.634 2.026 -1.980
C -2.921 0.997 -2.448
C -2.025 0.267 -1.679
H -0.940 -1.202 0.320
H 0.776 0.226 -0.837
H 0.665 1.376 0.491
H 1.386 -0.453 2.073
H 1.609 -2.114 -0.481
H 1.243 -2.760 1.134
H 3.528 -2.089 1.908
H 4.001 -2.303 0.213
H 3.262 0.035 -0.287
H 3.638 0.365 1.416
H -2.482 1.981 1.188
H -4.041 3.175 -0.328
H -3.080 0.743 -3.488
H -1.487 -0.563 -2.118

Vibrational wavenumbers, cm⁻¹: 27, 43, 70, 79, 144, 176, 223, 255, 331, 374, 382, 422, 500, 557, 605, 652, 676, 752, 776, 790, 822, 845, 882, 891, 911, 939, 962, 979, 983, 1003, 1006, 1008, 1062, 1090, 1103, 1116, 1132, 1162, 1202, 1220, 1238, 1245, 1258, 1264, 1272, 1273, 1274, 1300, 1312, 1351, 1375, 1388, 1413, 1444, 1472, 1484, 1491, 1518, 1532, 1612, 1651, 3027, 3042, 3047, 3052, 3068, 3071, 3083, 3113, 3117, 3134, 3169, 3174, 3186, 3217
Zero-point energy: 603.0 kJ/mol
Entropy at 298.15 K (vibrations below 60 cm^-1 counted as 60): 453.5 J/(mol K)
Rotational constants (GHz): 2.106, 0.358, 0.334